## Reaction enthalpies from bond strengths (computed, gas phase, 298.15 K, bond dissociation enthalpies in kJ/mol, machine-learned potential, ±3 kJ/mol)

COP(=O)(Cc1ccc(C#N)cc1)OC + ClCl (chlorine) -> Cl (hydrogen chloride) + COP(=O)(OC)C(Cl)c1ccc(C#N)cc1: ΔH -98.9 kJ/mol
  broken: H-C in COP(=O)(Cc1ccc(C#N)cc1)OC 378.3, Cl-Cl in ClCl (chlorine) 242.0
  formed: H-Cl in Cl (hydrogen chloride) 431.1, C-Cl in COP(=O)(OC)C(Cl)c1ccc(C#N)cc1 288.1